Acidities, computed (isolated molecules, 298.15 K, from a machine-learned potential, ±0.4 kcal/mol)

COC(O)CS:

ion formed	atom	deprotonation enthalpy (kcal/mol)
COC(O)C[S-]	S	344.8

Cc1occc1O:

ion formed	atom	deprotonation enthalpy (kcal/mol)
Cc1occc1[O-]	O	354.7

CC(=O)CSC(C)=O:

ion formed	atom	deprotonation enthalpy (kcal/mol)
[CH2-]C(=O)SCC(C)=O	C	351.7
CC(=O)[CH-]SC(C)=O	C	352.3
[CH2-]C(=O)CSC(C)=O	C	359.4